Relaxed molecules: calculated positions (Å); atoms in no particular order

{"atoms": ["H", "H", "C", "H", "H", "H", "O", "H", "H", "C", "H", "C", "H", "H", "C", "O", "S", "C"],
 "positions": [[1.951, -2.1, 0.903], [1.868, 0.679, 1.144], [-1.193, 1.002, 0.251], [0.545, -1.097, 1.242], [1.027, 1.065, -0.934], [-2.889, -0.145, 0.8], [-0.86, 0.223, -0.767], [-2.964, 1.557, 1.304], [2.121, -1.17, -1.369], [1.178, -1.097, -0.824], [-3.213, 1.098, -0.401], [0.494, 0.177, -1.267], [0.562, -1.952, -1.109], [0.383, 0.203, -2.348], [1.474, -1.151, 0.666], [2.375, -0.138, 1.068], [-0.197, 1.964, 1.126], [-2.663, 0.881, 0.514]]}

Bonds of each atom but hydrogen, with their lengths:
C3: O7 1.324, S17 1.638, C18 1.498
O7: C3 1.324, C12 1.444
C10: H9 1.092, C12 1.512, H13 1.092, C15 1.520
C12: H5 1.088, O7 1.444, C10 1.512, H14 1.087
C15: H1 1.088, H4 1.094, C10 1.520, O16 1.414
O16: H2 0.965, C15 1.414
S17: C3 1.638
C18: C3 1.498, H6 1.089, H8 1.082, H11 1.089

Double bond: C3=S17

SMILES: CC(=S)OCCCO

Atoms in the order of the SMILES: C18, C3, S17, O7, C12, C10, C15, O16

---

{"atoms": ["H", "H", "C", "C", "H", "O", "C", "N", "C", "H", "H", "H", "C", "H", "C", "C", "O", "H", "H", "C", "H", "O", "H", "C", "H", "H", "C", "C"],
 "positions": [[-3.821, 1.645, 0.164], [1.335, -3.416, 2.278], [1.185, -2.638, 1.546], [-1.978, 0.623, -0.231], [0.564, 3.408, -2.491], [4.562, -2.12, 0.592], [0.871, -0.633, -0.37], [3.615, -2.619, 1.181], [2.14, -1.114, -0.083], [1.157, 3.023, -0.859], [-0.16, 1.546, 0.469], [-4.017, 0.091, -0.664], [-0.252, -1.129, 0.303], [0.74, 0.114, -1.141], [2.276, -2.105, 0.877], [-0.077, -2.148, 1.246], [-0.594, 2.101, -1.475], [3.015, -0.747, -0.596], [-3.411, 1.504, -1.538], [-1.609, -0.643, 0.013], [-1.534, 2.647, 0.274], [3.704, -3.516, 2.008], [-0.24, 4.103, -1.063], [-1.023, 1.778, -0.162], [-0.94, -2.551, 1.758], [-2.383, -1.404, 0.012], [-3.39, 0.976, -0.583], [0.266, 3.219, -1.464]]}

Bonds of each atom but hydrogen, with their lengths:
C3: H2 1.079, C15 1.386, C16 1.387
C4: C20 1.341, C24 1.500, C27 1.497
O6: N8 1.222
C7: C9 1.387, C13 1.400, H14 1.081
N8: O6 1.222, C15 1.466, O22 1.223
C9: C7 1.387, C15 1.386, H18 1.079
C13: C7 1.400, C16 1.399, C20 1.470
C15: C3 1.386, N8 1.466, C9 1.386
C16: C3 1.387, C13 1.399, H25 1.081
O17: C24 1.419, C28 1.411
C20: C4 1.341, C13 1.470, H26 1.085
O22: N8 1.223
C24: C4 1.500, H11 1.094, O17 1.419, H21 1.098
C27: H1 1.091, C4 1.497, H12 1.088, H19 1.091
C28: H5 1.086, H10 1.095, O17 1.411, H23 1.095

Double bonds: C4=C20, N8=O22
Aromatic bonds: C3:C15, C3:C16, C7:C9, C7:C13, C9:C15, C13:C16

SMILES: COC/C(C)=C\c1ccc([N+](=O)[O-])cc1

Atoms in the order of the SMILES: C28, O17, C24, C4, C27, C20, C13, C7, C9, C15, N8, O22, O6, C3, C16

---

{"atoms": ["C", "H", "H", "C", "C", "C", "C", "Si", "H", "C", "H", "H", "H", "O", "C", "H", "H", "H", "C", "H", "H", "H", "S", "H", "H", "H", "C", "H", "H", "O", "C", "H"],
 "positions": [[-2.932, -0.771, 1.154], [3.429, -0.09, -0.664], [-3.586, -1.559, -0.705], [2.037, 3.631, -0.198], [-1.708, -2.476, -0.279], [-2.648, -1.283, -0.222], [-2.334, -1.172, 2.276], [1.913, 1.773, -0.05], [1.158, 4.118, 0.225], [0.438, 1.172, -1.011], [-0.618, 0.342, 0.632], [-2.602, -0.736, 3.228], [3.566, 1.235, -1.817], [-2.666, -3.172, -2.375], [-1.709, -3.098, -1.65], [2.918, 4.007, 0.325], [1.658, 0.203, 1.861], [-2.047, -3.251, 0.416], [-0.598, 0.544, -0.435], [0.827, 1.727, 2.187], [4.351, 1.356, -0.243], [2.117, 3.935, -1.243], [-2.049, 0.074, -1.295], [-3.679, 0.013, 1.199], [2.579, 1.632, 2.321], [-0.692, -2.204, -0.002], [3.458, 0.997, -0.758], [-1.573, -1.94, 2.283], [-0.612, -4.016, -2.844], [-0.509, -3.614, -1.972], [1.72, 1.286, 1.744], [0.39, 1.338, -2.085]]}

Bonds of each atom but hydrogen, with their lengths:
C1: C6 1.495, C7 1.333, H24 1.084
C4: Si8 1.868, H9 1.090, H16 1.091, H22 1.091
C5: C6 1.520, C15 1.505, H18 1.095, H26 1.088
C6: C1 1.495, H3 1.091, C5 1.520, S23 1.831
C7: C1 1.333, H12 1.081, H28 1.081
Si8: C4 1.868, C10 1.860, C27 1.868, C31 1.869
C10: Si8 1.860, C19 1.341, H32 1.088
O14: C15 1.203
C15: C5 1.505, O14 1.203, O30 1.345
C19: C10 1.341, H11 1.086, S23 1.751
S23: C6 1.831, C19 1.751
C27: H2 1.091, Si8 1.868, H13 1.091, H21 1.092
O30: C15 1.345, H29 0.966
C31: Si8 1.869, H17 1.091, H20 1.090, H25 1.091

Double bonds: C1=C7, C10=C19, O14=C15

SMILES: C=C[C@H](CC(=O)O)S/C=C/[Si](C)(C)C

Atoms in the order of the SMILES: C7, C1, C6, C5, C15, O14, O30, S23, C19, C10, Si8, C31, C27, C4

---

{"atoms": ["O", "C", "O", "H", "O", "H", "H", "C", "H", "H", "H", "H", "H", "O", "O", "H", "O", "S", "H", "C", "C", "C"],
 "positions": [[0.82, 0.218, 0.903], [0.885, 1.499, -1.076], [-1.788, 0.924, -0.921], [1.827, 1.736, -1.56], [-0.839, -1.625, 2.239], [-2.544, -0.844, -3.089], [-0.856, -1.226, -3.527], [0.492, -1.362, 2.612], [0.565, -1.54, 3.684], [-1.46, 0.458, -3.661], [-0.901, -1.573, 1.278], [0.205, 0.77, 2.794], [1.191, -2.037, 2.108], [1.509, 2.358, 1.051], [-1.055, -1.431, -0.764], [0.167, 2.296, -1.258], [0.447, 0.275, -1.675], [-1.058, -0.182, -1.446], [1.909, 0.277, 2.667], [1.112, 1.416, 0.42], [-1.522, -0.475, -3.113], [0.894, 0.065, 2.334]]}

Bonds of each atom but hydrogen, with their lengths:
O1: C20 1.324, C22 1.441
C2: H4 1.085, H16 1.088, O17 1.431, C20 1.515
O3: S18 1.425
O5: C8 1.407, H11 0.964
C8: O5 1.407, H9 1.089, H13 1.095, C22 1.508
O14: C20 1.201
O15: S18 1.423
O17: C2 1.431, S18 1.589
S18: O3 1.425, O15 1.423, O17 1.589, C21 1.755
C20: O1 1.324, C2 1.515, O14 1.201
C21: H6 1.087, H7 1.086, H10 1.084, S18 1.755
C22: O1 1.441, C8 1.508, H12 1.088, H19 1.089

Double bonds: O3=S18, O14=C20, O15=S18

SMILES: CS(=O)(=O)OCC(=O)OCCO

Atoms in the order of the SMILES: C21, S18, O15, O3, O17, C2, C20, O14, O1, C22, C8, O5

---

{"atoms": ["H", "H", "C", "H", "H", "C", "H", "H", "H", "O", "O", "H", "C", "C", "N", "C", "H"],
 "positions": [[1.037, 1.105, -1.056], [-1.475, -1.382, 1.173], [2.221, -1.072, -0.029], [2.745, -2.01, 0.122], [-3.302, -0.788, -0.289], [0.076, -0.213, 0.321], [1.302, 1.499, 0.634], [-1.673, 0.355, 1.44], [2.719, -0.3, 0.562], [-2.105, 0.3, -1.47], [-0.466, 2.147, -0.076], [-1.065, 1.924, -0.797], [-1.365, -0.401, 0.712], [-2.328, -0.294, -0.438], [0.826, -1.242, 0.355], [0.546, 1.169, -0.08], [2.307, -0.797, -1.083]]}

Bonds of each atom but hydrogen, with their lengths:
C3: H4 1.085, H9 1.092, N15 1.457, H17 1.093
C6: C13 1.505, N15 1.274, C16 1.514
O10: C14 1.211
O11: H12 0.964, C16 1.407
C13: H2 1.089, C6 1.505, H8 1.094, C14 1.504
C14: H5 1.102, O10 1.211, C13 1.504
N15: C3 1.457, C6 1.274
C16: H1 1.094, C6 1.514, H7 1.091, O11 1.407

Double bonds: C6=N15, O10=C14

SMILES: C/N=C(\CO)CC=O

Atoms in the order of the SMILES: C3, N15, C6, C16, O11, C13, C14, O10

---

{"atoms": ["O", "H", "H", "C", "H", "C", "H", "H", "C", "C", "H", "C", "O", "N", "C", "C", "H", "O", "H", "C", "H", "O", "H", "O", "C", "C", "H"],
 "positions": [[0.703, -1.063, -1.483], [3.437, 2.224, -2.839], [-2.384, -1.498, -0.988], [-0.8, -1.153, 0.419], [-1.147, 0.587, 3.324], [3.173, 1.632, -1.965], [-0.225, -2.745, -0.897], [2.513, -0.074, -3.108], [-0.449, -0.565, 1.634], [1.692, -0.214, -1.167], [0.571, -0.637, 1.984], [-2.684, 0.221, 1.887], [-4.822, 1.018, 2.218], [-3.69, 0.951, 2.673], [2.12, 0.607, -2.351], [-3.066, -0.348, 0.683], [4.149, 0.592, -0.683], [2.177, -0.138, -0.062], [1.237, 1.086, -2.774], [-2.11, -1.04, -0.047], [2.77, 2.307, -1.208], [4.366, 1.024, -1.515], [1.062, -2.205, 0.208], [-3.333, 1.445, 3.732], [-1.394, 0.126, 2.381], [0.22, -1.887, -0.402], [-4.084, -0.251, 0.343]]}

Bonds of each atom but hydrogen, with their lengths:
O1: C10 1.341, C26 1.443
C4: C9 1.395, C20 1.395, C26 1.501
C6: H2 1.088, C15 1.519, H21 1.091, O22 1.413
C9: C4 1.395, H11 1.081, C25 1.389
C10: O1 1.341, C15 1.503, O18 1.209
C12: N14 1.471, C16 1.385, C25 1.385
O13: N14 1.222
N14: C12 1.471, O13 1.222, O24 1.222
C15: C6 1.519, H8 1.091, C10 1.503, H19 1.090
C16: C12 1.385, C20 1.388, H27 1.078
O18: C10 1.209
C20: H3 1.082, C4 1.395, C16 1.388
O22: C6 1.413, H17 0.962
O24: N14 1.222
C25: H5 1.078, C9 1.389, C12 1.385
C26: O1 1.443, C4 1.501, H7 1.086, H23 1.087

Double bonds: C10=O18, O13=N14
Aromatic bonds: C4:C9, C4:C20, C9:C25, C12:C16, C12:C25, C16:C20

SMILES: O=C(CCO)OCc1ccc([N+](=O)[O-])cc1

Atoms in the order of the SMILES: O18, C10, C15, C6, O22, O1, C26, C4, C20, C16, C12, N14, O13, O24, C25, C9